# Conformers (computed, isolated molecules, atoms numbered as in the SMILES, hydrogens last, from a machine-learned potential, ±0.1 kcal/mol)

## O/N=C\c1ccnc(Cc2ccon2)c1

conformer: shape | energy above the lowest (kcal/mol)
1: H16-O1-N2-C3 -180°; N2-C3-C4-C5 2°; N7-C8-C9-C10 92°; C8-C9-C10-C11 -62° | 0.00
2: H16-O1-N2-C3 180°; N2-C3-C4-C5 3°; N7-C8-C9-C10 98°; C8-C9-C10-C11 -63° | 0.04
3: H16-O1-N2-C3 -180°; N2-C3-C4-C5 -2°; N7-C8-C9-C10 -103°; C8-C9-C10-C11 66° | 0.08
4: H16-O1-N2-C3 -179°; N2-C3-C4-C5 178°; N7-C8-C9-C10 -81°; C8-C9-C10-C11 60° | 0.09
5: H16-O1-N2-C3 -179°; N2-C3-C4-C5 178°; N7-C8-C9-C10 -94°; C8-C9-C10-C11 63° | 0.19

## O/N=C/c1ccnc(F)n1

1: H11-O1-N2-C3 -180°; N2-C3-C4-C5 0° | 0.00
2: H11-O1-N2-C3 180°; N2-C3-C4-C5 180° | 3.40

## O/N=C/c1ccnc2ccc(NCc3ccccc3)nc12

1: H22-O1-N2-C3 -179°; N2-C3-C4-C5 10°; C10-C11-N12-C13 -173°; C11-N12-C13-C14 -73°; N12-C13-C14-C15 -41° | 0.00
2: H22-O1-N2-C3 -180°; N2-C3-C4-C5 4°; C10-C11-N12-C13 172°; C11-N12-C13-C14 -63°; N12-C13-C14-C15 140° | 0.16
3: H22-O1-N2-C3 -180°; N2-C3-C4-C5 -2°; C10-C11-N12-C13 171°; C11-N12-C13-C14 -89°; N12-C13-C14-C15 -108° | 0.22
4: H22-O1-N2-C3 -179°; N2-C3-C4-C5 3°; C10-C11-N12-C13 -171°; C11-N12-C13-C14 178°; N12-C13-C14-C15 71° | 0.26
5: H22-O1-N2-C3 -180°; N2-C3-C4-C5 3°; C10-C11-N12-C13 171°; C11-N12-C13-C14 -92°; N12-C13-C14-C15 -118° | 0.28

## O/N=C/c1ccncc1Cc1ccccn1

1: H17-O1-N2-C3 -180°; N2-C3-C4-C5 -2°; C8-C9-C10-C11 -107°; C9-C10-C11-C12 60° | 0.00
2: H17-O1-N2-C3 179°; N2-C3-C4-C5 -16°; C8-C9-C10-C11 -91°; C9-C10-C11-C12 116° | 0.61
3: H17-O1-N2-C3 -179°; N2-C3-C4-C5 -176°; C8-C9-C10-C11 105°; C9-C10-C11-C12 -19° | 0.94
4: H17-O1-N2-C3 180°; N2-C3-C4-C5 -9°; C8-C9-C10-C11 -102°; C9-C10-C11-C12 -125° | 1.35